Tautomeric equilibria (calculated, gas phase, 298.15 K, ±0.7 kcal/mol)

tautomer A,tautomer B,ΔH (A to B) (kcal/mol),ΔG (A to B) (kcal/mol)
CC(=O)OCC(=O)c1cccc(Br)c1,CC(=O)OC=C(O)c1cccc(Br)c1,8.5,8.1
CC(=O)OCC(=O)c1cccc(Br)c1,C=C(O)OC=C(O)c1cccc(Br)c1,34.2,34.4
CC(=O)OCC(=O)c1cccc(Br)c1,C=C(O)OCC(=O)c1cccc(Br)c1,27.1,27.8
CC(=O)OCC(=O)c1cccc(C#N)c1,C=C(O)OCC(=O)c1cccc(C#N)c1,26.7,27.4
CC(=O)OCC(=O)c1cccc(C#N)c1,CC(=O)OC=C(O)c1cccc(C#N)c1,8.0,7.6
CC(=O)OCC(=O)c1cccc(C#N)c1,C=C(O)OC=C(O)c1cccc(C#N)c1,35.7,35.7
CC(=O)OCC(=O)c1cccc(C(=O)O)c1,C=C(O)OCC(=O)c1cccc(C(=O)O)c1,27.1,27.9
CC(=O)OCC(=O)c1cccc(C(=O)O)c1,C=C(O)OC=C(O)c1cccc(C(=O)O)c1,34.6,34.7
CC(=O)OCC(=O)c1cccc(C(=O)O)c1,CC(=O)OC=C(O)c1cccc(C(=O)O)c1,8.8,8.3
CC(=O)OCC(=O)c1cccc(C(C)=O)c1,C=C(O)OC=C(O)c1cccc(C(=C)O)c1,46.8,47.3
CC(=O)OCC(=O)c1cccc(C(C)=O)c1,C=C(O)c1cccc(C(O)=COC(C)=O)c1,21.5,21.3
CC(=O)OCC(=O)c1cccc(C(C)=O)c1,C=C(O)OC=C(O)c1cccc(C(C)=O)c1,34.6,34.9
CC(=O)OCC(=O)c1cccc(C(C)=O)c1,C=C(O)c1cccc(C(=O)COC(C)=O)c1,12.1,12.4
CC(=O)OCC(=O)c1cccc(C(C)C)c1,C=C(O)OCC(=O)c1cccc(C(C)C)c1,26.7,27.6
CC(=O)OCC(=O)c1cccc(C(C)C)c1,CC(=O)OC=C(O)c1cccc(C(C)C)c1,9.3,8.7
CC(=O)OCC(=O)c1cccc(C(C)C)c1,C=C(O)OC=C(O)c1cccc(C(C)C)c1,34.8,35.0
CC(=O)OCC(=O)c1cccc(C(F)(F)F)c1,C=C(O)OC=C(O)c1cccc(C(F)(F)F)c1,34.4,34.5
CC(=O)OCC(=O)c1cccc(C(F)(F)F)c1,CC(=O)OC=C(O)c1cccc(C(F)(F)F)c1,8.3,7.9
CC(=O)OCC(=O)c1cccc(C(F)(F)F)c1,C=C(O)OCC(=O)c1cccc(C(F)(F)F)c1,26.8,27.5
CC(=O)OCC(=O)c1cccc(C(N)=O)c1,C=C(O)OCC(=O)c1cccc(C(N)=O)c1,27.6,28.2
CC(=O)OCC(=O)c1cccc(C(N)=O)c1,CC(=O)OC=C(O)c1cccc(C(N)=O)c1,9.2,8.5
CC(=O)OCC(=O)c1cccc(C(N)=O)c1,C=C(O)OCC(=O)c1cccc(C(=N)O)c1,39.7,39.9
CC(=O)OCC(=O)c1cccc(C(N)=O)c1,C=C(O)OC=C(O)c1cccc(C(N)=O)c1,35.3,35.1
CC(=O)OCC(=O)c1cccc(C)c1,C=C(O)OCC(=O)c1cccc(C)c1,26.8,27.8
CC(=O)OCC(=O)c1cccc(C)c1,CC(=O)OC=C(O)c1cccc(C)c1,9.3,8.9
CC(=O)OCC(=O)c1cccc(C)c1,C=C(O)OC=C(O)c1cccc(C)c1,34.9,35.1